# Bond dissociation enthalpies, calculated (isolated molecules, 298.15 K, machine-learned potential, ±0.02 eV)

## O=c1cc(C(F)(F)F)cc[nH]1

| bond | radicals formed | bond dissociation enthalpy (eV) |
| --- | --- | --- |
| C-H | O=c1cc(C(F)(F)F)[c]c[nH]1 + [H] (hydrogen atom) | 5.133 |
| C-H | O=c1[c]c(C(F)(F)F)cc[nH]1 + [H] (hydrogen atom) | 5.101 |
| C-F | O=c1cc([C](F)F)cc[nH]1 + [F] (fluorine atom) | 5.082 |
| C-H | O=c1cc(C(F)(F)F)c[c][nH]1 + [H] (hydrogen atom) | 4.943 |
| C-C | O=c1c[c]cc[nH]1 + F[C](F)F | 4.656 |
| N-H | O=C1C=C(C(F)(F)F)C=C[N]1 + [H] (hydrogen atom) | 4.249 |

## O=c1cc(C(F)F)cc[nH]1

| bond | radicals formed | bond dissociation enthalpy (eV) |
| --- | --- | --- |
| C-H | O=c1cc(C(F)F)[c]c[nH]1 + [H] (hydrogen atom) | 5.132 |
| C-H | O=c1[c]c(C(F)F)cc[nH]1 + [H] (hydrogen atom) | 5.059 |
| C-H | O=c1cc(C(F)F)c[c][nH]1 + [H] (hydrogen atom) | 4.931 |
| C-F | O=c1cc([CH]F)cc[nH]1 + [F] (fluorine atom) | 4.639 |
| C-C | O=c1c[c]cc[nH]1 + F[CH]F | 4.504 |
| N-H | O=C1C=C(C(F)F)C=C[N]1 + [H] (hydrogen atom) | 4.244 |
| C-H | O=c1cc([C](F)F)cc[nH]1 + [H] (hydrogen atom) | 4.023 |

## O=c1cc(C2CO2)cc[nH]1

| bond | radicals formed | bond dissociation enthalpy (eV) |
| --- | --- | --- |
| C-H | O=c1cc(C2CO2)[c]c[nH]1 + [H] (hydrogen atom) | 5.103 |
| C-H | O=c1[c]c(C2CO2)cc[nH]1 + [H] (hydrogen atom) | 5.044 |
| C-H | O=c1cc(C2CO2)c[c][nH]1 + [H] (hydrogen atom) | 4.910 |
| C-C | O=c1c[c]cc[nH]1 + [CH]1CO1 | 4.715 |
| C-H | O=c1cc(C2[CH]O2)cc[nH]1 + [H] (hydrogen atom) | 4.503 |
| N-H | O=C1C=C(C2CO2)C=C[N]1 + [H] (hydrogen atom) | 4.203 |
| C-H | O=c1cc([C]2CO2)cc[nH]1 + [H] (hydrogen atom) | 4.164 |

## O=c1cc(CO)cc[nH]1

| bond | radicals formed | bond dissociation enthalpy (eV) |
| --- | --- | --- |
| C-H | O=c1cc(CO)[c]c[nH]1 + [H] (hydrogen atom) | 5.067 |
| C-H | O=c1[c]c(CO)cc[nH]1 + [H] (hydrogen atom) | 5.028 |
| C-H | O=c1cc(CO)c[c][nH]1 + [H] (hydrogen atom) | 4.906 |
| O-H | [O]Cc1cc[nH]c(=O)c1 + [H] (hydrogen atom) | 4.576 |
| C-C | O=c1c[c]cc[nH]1 + [CH2]O | 4.265 |
| N-H | O=C1C=C(CO)C=C[N]1 + [H] (hydrogen atom) | 4.203 |
| C-H | O=c1cc([CH]O)cc[nH]1 + [H] (hydrogen atom) | 3.548 |
| C-O | [CH2]c1cc[nH]c(=O)c1 + [OH] (hydroxyl radical) | 3.542 |

## O=c1cc(Cc2ccccc2)cc[nH]1

| bond | radicals formed | bond dissociation enthalpy (eV) |
| --- | --- | --- |
| C-H | O=c1cc(Cc2ccccc2)[c]c[nH]1 + [H] (hydrogen atom) | 5.070 |
| C-H | O=c1[c]c(Cc2ccccc2)cc[nH]1 + [H] (hydrogen atom) | 5.026 |
| C-H | O=c1cc(Cc2ccccc2)c[c][nH]1 + [H] (hydrogen atom) | 4.905 |
| C-H | O=c1cc(Cc2cc[c]cc2)cc[nH]1 + [H] (hydrogen atom) | 4.899 |
| C-H | O=c1cc(Cc2[c]cccc2)cc[nH]1 + [H] (hydrogen atom) | 4.883 |
| C-H | O=c1cc(Cc2c[c]ccc2)cc[nH]1 + [H] (hydrogen atom) | 4.883 |
| N-H | O=C1C=C(Cc2ccccc2)C=C[N]1 + [H] (hydrogen atom) | 4.196 |
| C-C | [CH2]c1cc[nH]c(=O)c1 + [c]1ccccc1 (phenyl radical) | 3.967 |
| C-C | O=c1c[c]cc[nH]1 + [CH2]c1ccccc1 (benzyl radical) | 3.924 |
| C-H | O=c1cc([CH]c2ccccc2)cc[nH]1 + [H] (hydrogen atom) | 3.644 |

## O=c1cc(Cl)cc[nH]1

| bond | radicals formed | bond dissociation enthalpy (eV) |
| --- | --- | --- |
| C-H | O=c1cc(Cl)[c]c[nH]1 + [H] (hydrogen atom) | 5.143 |
| C-H | O=c1[c]c(Cl)cc[nH]1 + [H] (hydrogen atom) | 5.107 |
| C-H | O=c1cc(Cl)c[c][nH]1 + [H] (hydrogen atom) | 4.930 |
| N-H | O=C1C=C(Cl)C=C[N]1 + [H] (hydrogen atom) | 4.230 |
| C-Cl | O=c1c[c]cc[nH]1 + [Cl] (chlorine atom) | 4.123 |

## O=c1cc(OC(F)(F)F)cc[nH]1

| bond | radicals formed | bond dissociation enthalpy (eV) |
| --- | --- | --- |
| C-F | O=c1cc(O[C](F)F)cc[nH]1 + [F] (fluorine atom) | 5.499 |
| C-H | O=c1cc(OC(F)(F)F)[c]c[nH]1 + [H] (hydrogen atom) | 5.170 |
| C-H | O=c1[c]c(OC(F)(F)F)cc[nH]1 + [H] (hydrogen atom) | 5.100 |
| C-H | O=c1cc(OC(F)(F)F)c[c][nH]1 + [H] (hydrogen atom) | 4.953 |
| C-O | O=c1c[c]cc[nH]1 + [O]C(F)(F)F | 4.735 |
| N-H | O=C1C=C(OC(F)(F)F)C=C[N]1 + [H] (hydrogen atom) | 4.262 |
| C-O | [O]c1cc[nH]c(=O)c1 + F[C](F)F | 3.603 |

## O=c1cc(S)cc[nH]1

| bond | radicals formed | bond dissociation enthalpy (eV) |
| --- | --- | --- |
| C-H | O=c1cc(S)[c]c[nH]1 + [H] (hydrogen atom) | 5.091 |
| C-H | O=c1[c]c(S)cc[nH]1 + [H] (hydrogen atom) | 5.033 |
| C-H | O=c1cc(S)c[c][nH]1 + [H] (hydrogen atom) | 4.916 |
| N-H | O=C1C=C(S)C=C[N]1 + [H] (hydrogen atom) | 4.228 |
| C-S | O=c1c[c]cc[nH]1 + [SH] (sulfanyl radical) | 3.787 |
| S-H | O=c1cc([S])cc[nH]1 + [H] (hydrogen atom) | 3.657 |